# Isomers of C7H9F2NO3, computed (isolated molecules, 298.15 K, ±0.2 kcal/mol)

isomer: relative enthalpy (kcal/mol)
O=C1NC(=O)[C@H](C(F)F)[C@@H]1CCO: 3.7
O=C1NC(=O)[C@H](C(F)F)[C@H]1CCO: 0.0